Electron affinities of radicals, calculated (isolated molecules, 298.15 K, machine-learned potential, ±2 kJ/mol)

| radical | anion | electron affinity (kJ/mol) |
| --- | --- | --- |
| [CH2]C(=O)NC1OC1c1ccccc1 | [CH2-]C(=O)NC1OC1c1ccccc1 | 181.8 |
| O=C[CH]OC(=O)c1cccc(F)c1 | O=C[CH-]OC(=O)c1cccc(F)c1 | 215.9 |
| CC(=O)[N]C1OC1c1ccccc1 | CC(=O)[N-]C1OC1c1ccccc1 | 293.8 |